Calculated forces (±0.009 eV/Å), one bond to hydrogen stretched or pressed. Atoms in the order of the SMILES, hydrogens last

molecule,bond,relaxed length (Å),length (Å),"force on H, away from its neighbour (eV/Å)",energy above the relaxed shape (eV)
N=C(CCc1ccccc1)c1ccc(N)cc1,C4–H21,1.091,1.201,-2.600,0.159